Tautomers (computed, gas phase, 298.15 K, ±0.4 kcal/mol)

tautomer A	tautomer B	ΔH (A to B) (kcal/mol)	ΔG (A to B) (kcal/mol)
CCOC(=O)C(O)C=O	CCOC(=O)C(=O)CO	0.4	0.5
CCOC(=O)C(O)C=O	CCOC(O)C(=O)C=O	18.0	17.9
CCOC(=O)C(O)C=O	CCOC(=O)C(O)=CO	-2.7	-2.1
CCOC(=O)C(O)C=O	CCOC(O)=C(O)C=O	9.6	10.1
CCOC(=O)C(O)CC	CCOC(O)C(=O)CC	13.7	12.9
CCOC(=O)C(O)CC	CCOC(O)=C(O)CC	27.2	26.3
CCOC(=O)C(O)CC	CC=C(O)C(O)OCC	24.3	23.6
CCOC(=O)C(O)CO	CCOC(O)C(O)=CO	23.4	23.2
CCOC(=O)C(O)CO	CCOC(O)C(=O)CO	16.8	16.3
CCOC(=O)C(O)CO	CCOC(O)C(O)C=O	16.3	16.3
CCOC(=O)C(O)CO	CCOC(O)=C(O)CO	28.5	28.3